## Heats of reaction (computed, gas phase, 298.15 K, ±3 kJ/mol)

{"reaction": "CN(C)CN(C)C(=O)C[N+](=O)[O-] + ClCl (chlorine) → CN(C)C(Cl)N(C)C(=O)C[N+](=O)[O-] + Cl (hydrogen chloride)", "delta_h_kj_per_mol": -126.3, "delta_g_kj_per_mol": -121.4}
{"reaction": "CN(C)CN(C)C(=O)C[N+](=O)[O-] + O (water) → CNCN(C)C + O=C(O)C[N+](=O)[O-]", "delta_h_kj_per_mol": 37.6, "delta_g_kj_per_mol": 29.5}
{"reaction": "CN(C)CN(C)C(=O)C[N+](=O)[O-] + C (methane) → CC[N+](=O)[O-] + CN(C)CN(C)C=O", "delta_h_kj_per_mol": 5.7, "delta_g_kj_per_mol": -7.1}
{"reaction": "CN(C)CN(C)C(=O)C[N+](=O)[O-] + C (methane) → CC(=O)N(C)CN(C)C + C[N+](=O)[O-] (nitromethane)", "delta_h_kj_per_mol": 0.8, "delta_g_kj_per_mol": -12.8}
{"reaction": "CN(C)CN(C)C(=O)C[N+](=O)[O-] + 3 [H][H] (hydrogen) → CN(C)CN(C)C(=O)CN + 2 O (water)", "delta_h_kj_per_mol": -447.9, "delta_g_kj_per_mol": -437.1}
{"reaction": "CN(C)CN(C)C(=O)C[N+](=O)[O-] + ClCl (chlorine) → CN(C)CN(CCl)C(=O)C[N+](=O)[O-] + Cl (hydrogen chloride)", "delta_h_kj_per_mol": -125.9, "delta_g_kj_per_mol": -121.8}
{"reaction": "CN(C)CN(C)C(=O)Cc1ccccc1 + ClCl (chlorine) → CN(C)C(Cl)N(C)C(=O)Cc1ccccc1 + Cl (hydrogen chloride)", "delta_h_kj_per_mol": -128.8, "delta_g_kj_per_mol": -125.2}
{"reaction": "CN(C)CN(C)C(=O)Cc1ccccc1 + O (water) → CNCN(C)C + O=C(O)Cc1ccccc1 (carboxymethylbenzene)", "delta_h_kj_per_mol": 31.7, "delta_g_kj_per_mol": 20.7}
{"reaction": "CN(C)CN(C)C(=O)Cc1ccccc1 + ClCl (chlorine) → CN(CCl)CN(C)C(=O)Cc1ccccc1 + Cl (hydrogen chloride)", "delta_h_kj_per_mol": -141.8, "delta_g_kj_per_mol": -141.4}
{"reaction": "CN(C)CN(C)C(=O)Cc1ccccc1 + C (methane) → CCc1ccccc1 (ethylbenzene) + CN(C)CN(C)C=O", "delta_h_kj_per_mol": 26.6, "delta_g_kj_per_mol": 10.3}
{"reaction": "CN(C)CN(C)C(=O)Cc1ccccc1 + O[N+](=O)[O-] (nitric acid) → CN(C)CN(C)C(=O)Cc1ccc([N+](=O)[O-])cc1 + O (water)", "delta_h_kj_per_mol": -125.7, "delta_g_kj_per_mol": -120.3}
{"reaction": "CN(C)CN(C)C(=O)Cc1ccccc1 + O[N+](=O)[O-] (nitric acid) → CN(C)CN(C)C(=O)Cc1cccc([N+](=O)[O-])c1 + O (water)", "delta_h_kj_per_mol": -128.7, "delta_g_kj_per_mol": -121.2}
{"reaction": "CN(C)CN(C)C(=O)Cc1ccccc1 + ClCl (chlorine) → CN(C)CN(C)C(=O)Cc1ccccc1Cl + Cl (hydrogen chloride)", "delta_h_kj_per_mol": -125.6, "delta_g_kj_per_mol": -121.8}
{"reaction": "CN(C)CN(C)C(=O)Cc1ccccc1 + C (methane) → CC(=O)N(C)CN(C)C + Cc1ccccc1 (toluene)", "delta_h_kj_per_mol": 12.9, "delta_g_kj_per_mol": -4.5}
{"reaction": "CN(CBr)C(=O)CC#N + C (methane) → CCC#N + CN(C=O)CBr", "delta_h_kj_per_mol": 14.8, "delta_g_kj_per_mol": 5.6}
{"reaction": "CN(CBr)C(=O)CC#N + ClCl (chlorine) → N#CCC(=O)N(CCl)CBr + Cl (hydrogen chloride)", "delta_h_kj_per_mol": -114.0, "delta_g_kj_per_mol": -110.1}
{"reaction": "CN(CBr)C(=O)CC#N + ClCl (chlorine) → CN(C(=O)CC#N)C(Cl)Br + Cl (hydrogen chloride)", "delta_h_kj_per_mol": -99.4, "delta_g_kj_per_mol": -94.6}
{"reaction": "CN(CBr)C(=O)CC#N + C (methane) → C#N (hydrogen cyanide) + CCC(=O)N(C)CBr", "delta_h_kj_per_mol": 23.9, "delta_g_kj_per_mol": 22.1}
{"reaction": "CN(CBr)C(=O)CC#N + O (water) → CNCBr + N#CCC(=O)O", "delta_h_kj_per_mol": 15.1, "delta_g_kj_per_mol": 8.6}
{"reaction": "CN(CBr)C(=O)CC#N + Cl (hydrogen chloride) → CN(CCl)C(=O)CC#N + Br (hydrogen bromide)", "delta_h_kj_per_mol": 14.0, "delta_g_kj_per_mol": 13.7}
{"reaction": "CN(CBr)C(=O)CC#N + O (water) → CN(CBr)C(=O)CC(N)=O", "delta_h_kj_per_mol": -90.2, "delta_g_kj_per_mol": -42.2}
{"reaction": "CN(CBr)C(=O)CC#N + N (ammonia) → CN(CN)C(=O)CC#N + Br (hydrogen bromide)", "delta_h_kj_per_mol": 11.0, "delta_g_kj_per_mol": 14.2}
{"reaction": "CN(CBr)C(=O)CC(=O)O + Cl (hydrogen chloride) → CN(CCl)C(=O)CC(=O)O + Br (hydrogen bromide)", "delta_h_kj_per_mol": 9.8, "delta_g_kj_per_mol": 9.1}
{"reaction": "CN(CBr)C(=O)CC(=O)O + ClCl (chlorine) → CN(C(=O)CC(=O)O)C(Cl)Br + Cl (hydrogen chloride)", "delta_h_kj_per_mol": -101.3, "delta_g_kj_per_mol": -97.9}
{"reaction": "CN(CBr)C(=O)CC(=O)O + O (water) → CNCBr + O=C(O)CC(=O)O (malonic acid)", "delta_h_kj_per_mol": 14.6, "delta_g_kj_per_mol": 7.5}
{"reaction": "CN(CBr)C(=O)CC(=O)O + C (methane) → CCC(=O)O (propionic acid) + CN(C=O)CBr", "delta_h_kj_per_mol": 21.0, "delta_g_kj_per_mol": 7.9}
{"reaction": "CN(CBr)C(=O)CC(=O)O → CC(=O)N(C)CBr + O=C=O (carbon dioxide)", "delta_h_kj_per_mol": -38.1, "delta_g_kj_per_mol": -85.2}
{"reaction": "CN(CBr)C(=O)CC(=O)O + ClCl (chlorine) → CN(CBr)C(=O)C(Cl)C(=O)O + Cl (hydrogen chloride)", "delta_h_kj_per_mol": -88.3, "delta_g_kj_per_mol": -84.6}
{"reaction": "CN(CBr)C(=O)CC(=O)O + CN (methylamine) → CNC(=O)CC(=O)N(C)CBr + O (water)", "delta_h_kj_per_mol": -36.1, "delta_g_kj_per_mol": -34.1}
{"reaction": "CN(CBr)C(=O)CC(=O)O + CO (methanol) → COC(=O)CC(=O)N(C)CBr + O (water)", "delta_h_kj_per_mol": -19.9, "delta_g_kj_per_mol": -16.0}
{"reaction": "CN(CBr)C(=O)CC(F)(F)F + C (methane) → CCC(=O)N(C)CBr + FC(F)F (fluoroform)", "delta_h_kj_per_mol": 19.9, "delta_g_kj_per_mol": 11.5}
{"reaction": "CN(CBr)C(=O)CC(F)(F)F + ClCl (chlorine) → CN(C(=O)CC(F)(F)F)C(Cl)Br + Cl (hydrogen chloride)", "delta_h_kj_per_mol": -99.8, "delta_g_kj_per_mol": -95.0}
{"reaction": "CN(CBr)C(=O)CC(F)(F)F + N (ammonia) → CN(CN)C(=O)CC(F)(F)F + Br (hydrogen bromide)", "delta_h_kj_per_mol": 13.1, "delta_g_kj_per_mol": 16.5}
{"reaction": "CN(CBr)C(=O)CC(F)(F)F + ClCl (chlorine) → O=C(CC(F)(F)F)N(CCl)CBr + Cl (hydrogen chloride)", "delta_h_kj_per_mol": -116.3, "delta_g_kj_per_mol": -111.5}
{"reaction": "CN(CBr)C(=O)CC(F)(F)F + Cl (hydrogen chloride) → CN(CCl)C(=O)CC(F)(F)F + Br (hydrogen bromide)", "delta_h_kj_per_mol": 10.1, "delta_g_kj_per_mol": 9.4}
{"reaction": "CN(CBr)C(=O)CC(F)(F)F + C (methane) → CC(=O)N(C)CBr + CC(F)(F)F", "delta_h_kj_per_mol": -14.4, "delta_g_kj_per_mol": -21.9}
{"reaction": "CN(CBr)C(=O)CC(F)(F)F + O (water) → CNCBr + O=C(O)CC(F)(F)F", "delta_h_kj_per_mol": 9.5, "delta_g_kj_per_mol": 2.9}
{"reaction": "CN(CBr)C(=O)CC=O + O (water) → CNCBr + O=CCC(=O)O", "delta_h_kj_per_mol": 12.6, "delta_g_kj_per_mol": 5.0}
{"reaction": "CN(CBr)C(=O)CC=O + O (water) → CN(CBr)C(=O)CC(O)O", "delta_h_kj_per_mol": -41.2, "delta_g_kj_per_mol": 10.1}
{"reaction": "CN(CBr)C(=O)CC=O + CO (methanol) → COC(O)CC(=O)N(C)CBr", "delta_h_kj_per_mol": -65.6, "delta_g_kj_per_mol": -8.8}
{"reaction": "CN(CBr)C(=O)CC=O + CN (methylamine) → CN=CCC(=O)N(C)CBr + O (water)", "delta_h_kj_per_mol": -23.1, "delta_g_kj_per_mol": -15.3}
{"reaction": "CN(CBr)C(=O)CC=O + C#N (hydrogen cyanide) → CN(CBr)C(=O)CC(O)C#N", "delta_h_kj_per_mol": -67.7, "delta_g_kj_per_mol": -18.0}
{"reaction": "CN(CBr)C(=O)CC=O + N (ammonia) → CN(CN)C(=O)CC=O + Br (hydrogen bromide)", "delta_h_kj_per_mol": 14.8, "delta_g_kj_per_mol": 19.2}
{"reaction": "CN(CBr)C(=O)CC=O + OO (hydrogen peroxide) → CN(CBr)C(=O)CC(=O)O + O (water)", "delta_h_kj_per_mol": -370.1, "delta_g_kj_per_mol": -361.6}
{"reaction": "CN(CBr)C(=O)CC=O + C (methane) → CC(=O)N(C)CBr + CC=O (acetaldehyde)", "delta_h_kj_per_mol": 1.2, "delta_g_kj_per_mol": -7.9}
{"reaction": "CN(CBr)C(=O)CCN + N (ammonia) → CN(CN)C(=O)CCN + Br (hydrogen bromide)", "delta_h_kj_per_mol": 17.7, "delta_g_kj_per_mol": 19.1}
{"reaction": "CN(CBr)C(=O)CCN + O (water) → CNCBr + NCCC(=O)O", "delta_h_kj_per_mol": 9.9, "delta_g_kj_per_mol": 3.4}
{"reaction": "CN(CBr)C(=O)CCN + C (methane) → CCC(=O)N(C)CBr + CN (methylamine)", "delta_h_kj_per_mol": 25.5, "delta_g_kj_per_mol": 15.4}
{"reaction": "CN(CBr)C(=O)CCN + C (methane) → CCCN + CN(C=O)CBr", "delta_h_kj_per_mol": 39.9, "delta_g_kj_per_mol": 28.6}
{"reaction": "CN(CBr)C(=O)CCN + ClCl (chlorine) → CN(CBr)C(=O)C(Cl)CN + Cl (hydrogen chloride)", "delta_h_kj_per_mol": -112.5, "delta_g_kj_per_mol": -109.1}
{"reaction": "CN(CBr)C(=O)CCN + Cl (hydrogen chloride) → CN(CCl)C(=O)CCN + Br (hydrogen bromide)", "delta_h_kj_per_mol": 10.5, "delta_g_kj_per_mol": 10.0}
{"reaction": "CN(CBr)C(=O)CCN + ClCl (chlorine) → CN(C(=O)CCN)C(Cl)Br + Cl (hydrogen chloride)", "delta_h_kj_per_mol": -102.8, "delta_g_kj_per_mol": -99.5}
{"reaction": "CN(CBr)C(=O)CCO + ClCl (chlorine) → O=C(CCO)N(CCl)CBr + Cl (hydrogen chloride)", "delta_h_kj_per_mol": -118.6, "delta_g_kj_per_mol": -114.2}
{"reaction": "CN(CBr)C(=O)CCO + O (water) → CNCBr + O=C(O)CCO", "delta_h_kj_per_mol": 11.3, "delta_g_kj_per_mol": 5.1}
{"reaction": "CN(CBr)C(=O)CCO + C (methane) → CCC(=O)N(C)CBr + CO (methanol)", "delta_h_kj_per_mol": 33.9, "delta_g_kj_per_mol": 23.3}
{"reaction": "CN(CBr)C(=O)CCO → C=CC(=O)N(C)CBr + O (water)", "delta_h_kj_per_mol": 52.7, "delta_g_kj_per_mol": 3.3}
{"reaction": "CN(CBr)C(=O)CCO + C (methane) → CC(=O)N(C)CBr + CCO (ethanol)", "delta_h_kj_per_mol": 21.5, "delta_g_kj_per_mol": 10.2}
{"reaction": "CN(CBr)C(=O)CCO + Cl (hydrogen chloride) → CN(CCl)C(=O)CCO + Br (hydrogen bromide)", "delta_h_kj_per_mol": 10.4, "delta_g_kj_per_mol": 10.2}
{"reaction": "CN(CBr)C(=O)CCO → CN(CBr)C(=O)CC=O + [H][H] (hydrogen)", "delta_h_kj_per_mol": 88.7, "delta_g_kj_per_mol": 50.0}
{"reaction": "CN(CBr)C(=O)CCO + ClCl (chlorine) → CN(C(=O)CCO)C(Cl)Br + Cl (hydrogen chloride)", "delta_h_kj_per_mol": -99.2, "delta_g_kj_per_mol": -95.8}